## Conformers (computed, gas phase, atoms numbered as in the SMILES, hydrogens last, machine-learned potential, ±0.4 kJ/mol)

### CC(C)(C)N1CC[C@@H]1C[C@@H]1CS[C@H]2CC[C@@H]2C1

| conformer | shape | energy above the lowest (kJ/mol) |
| --- | --- | --- |
| 1 | C1-C2-N5-C6 65°; C7-C8-C9-C10 69°; C8-C9-C10-C11 -166°; C9 on C10 equatorial; C14 on C13 equatorial; C15 on C16 equatorial | 0.0 |
| 2 | C1-C2-N5-C6 64°; C7-C8-C9-C10 85°; C8-C9-C10-C11 -67°; C9 on C10 equatorial; C14 on C13 equatorial; C15 on C16 equatorial | 2.0 |
| 3 | C1-C2-N5-C6 -58°; C7-C8-C9-C10 -51°; C8-C9-C10-C11 -78°; C9 on C10 equatorial; C14 on C13 equatorial; C15 on C16 equatorial | 4.1 |
| 4 | C1-C2-N5-C6 63°; C7-C8-C9-C10 88°; C8-C9-C10-C11 73°; C9 on C10 equatorial; C14 on C13 equatorial; C15 on C16 equatorial | 5.3 |
| 5 | C1-C2-N5-C6 -58°; C7-C8-C9-C10 126°; C8-C9-C10-C11 -69°; C9 on C10 equatorial; C14 on C13 equatorial; C15 on C16 equatorial | 6.9 |

### CC(C)(C)N1CC[C@@H]1C[C@@H]1CS[C@H]2CC[C@H]2C1

| conformer | shape | energy above the lowest (kJ/mol) |
| --- | --- | --- |
| 1 | C1-C2-N5-C6 -58°; C7-C8-C9-C10 83°; C8-C9-C10-C11 -67°; C9 on C10 equatorial; C14 on C13 axial; C15 on C16 axial | 0.0 |
| 2 | C1-C2-N5-C6 -179°; C7-C8-C9-C10 -47°; C8-C9-C10-C11 -73°; C9 on C10 equatorial; C14 on C13 axial; C15 on C16 axial | 1.6 |
| 3 | C1-C2-N5-C6 64°; C7-C8-C9-C10 84°; C8-C9-C10-C11 63°; C9 on C10 equatorial; C14 on C13 axial; C15 on C16 axial | 4.3 |
| 4 | C1-C2-N5-C6 172°; C7-C8-C9-C10 143°; C8-C9-C10-C11 -75°; C9 on C10 equatorial; C14 on C13 axial; C15 on C16 axial | 4.9 |
| 5 | C1-C2-N5-C6 -180°; C7-C8-C9-C10 -80°; C8-C9-C10-C11 -174°; C9 on C10 equatorial; C14 on C13 axial; C15 on C16 axial | 6.0 |